## Computed isomers (isolated molecules, 298.15 K)

### C8H15NO2 (±2 kJ/mol)

isomer	enthalpy above the lowest of these (kJ/mol)
C=C(C)[C@@](N)(O)CCC(C)=O	130.8
CCCOC(=O)NCC1CC1	126.7
CC[C@@H]1CO[C@@H](NC(C)=O)C1	69.3
CC(C)[C@@H](O)/C=C\C(=O)CN	164.8
C=CCCC(=O)OCN(C)C	171.6
CCC1CCN(C(=O)O)CC1	0.0
CN(C)[C@@H]1C[C@H](O)CCC1=O	137.9
CC(C)(C)CNC(=O)CC=O	60.3

### C7H13NO3Si (±0.9 kJ/mol)

isomer	enthalpy above the lowest of these (kJ/mol)
C[Si](C)(C)CC(=O)/C=C/[N+](=O)[O-]	0.0
C[Si](C)(C)CC(=O)/C=C\[N+](=O)[O-]	16.1

### C15H20N2O2 (±3 kJ/mol)

isomer	enthalpy above the lowest of these (kJ/mol)
CC(C)[C@@H]1CCc2cccc(C(N)=O)c2[C@H]1/C=N/O	99.8
O=C(N[C@@]12CCCN[C@@H]1COCC2)c1ccccc1	25.9
Cc1ccc(CCO)c(/N=C/[C@@H]2C[C@H]3N[C@H]3[C@@H]2O)c1	169.9
O=C(C[C@@H]1CC[C@@H]1O)[C@H]1CCCc2ncncc2C1	109.4
N[C@@H]1CCC[C@H]2CC[C@@H](OC(=O)c3ccccn3)[C@@H]21	0.0
C/C=C/[C@@H]1C[C@@]1(N)C(=O)Oc1ccc(C)cc1CN	139.1
CO[C@@H]1C[C@H]1NC(=O)Nc1cccc2c1CCCC2	87.6

### C11H13ClO2 (±1 kJ/mol)

isomer	enthalpy above the lowest of these (kJ/mol)
OCC[C@@H](O)/C=C\c1ccc(Cl)cc1	8.9
OCC[C@@H](O)/C=C/c1ccc(Cl)cc1	0.0